Bond strengths of CCCC(=O)OCC#N (calculated, gas phase, 298.15 K, ±0.5 kcal/mol)

bond: radicals formed, bond dissociation enthalpy (kcal/mol)
- C-O: CCCC([O])=O + [CH2]C#N, 76.6
- C-C: [CH2]C + [CH2]C(=O)OCC#N, 85.9
- C-C: [CH3] + [CH2]CC(=O)OCC#N, 90.1
- C-H: CCCC(=O)O[CH]C#N + [H], 90.3
- C-H: CC[CH]C(=O)OCC#N + [H], 94.0
- C-C: [CH2]CC + N#CCO[C]=O, 96.2
- C-H: C[CH]CC(=O)OCC#N + [H], 99.5
- C-O: CCC[C]=O + N#CC[O], 100.5
- C-H: [CH2]CCC(=O)OCC#N + [H], 101.9
- C-C: [CH2]OC(=O)CCC + [C]#N, 114.4